Computed conformers of CNc1nnnc(C)c1[C@H](C#N)Cc1cc(N[C@H](S)C(N)=O)sn1 (isolated molecules, atoms numbered as in the SMILES, hydrogens last, ±0.1 kcal/mol)

conformer	shape	relative energy (kcal/mol)
1	C1-N2-C3-N4 0°; C7-C9-C10-C11 -147°; C9-C10-C13-C14 47°; C10-C13-C14-C15 -82°; C15-C16-N17-C18 28°	0.00
2	C1-N2-C3-N4 3°; C7-C9-C10-C11 30°; C9-C10-C13-C14 -140°; C10-C13-C14-C15 -121°; C15-C16-N17-C18 16°; hydrogen bond N2-H···N24 2.16 Å; hydrogen bond N17-H···O22 2.03 Å	2.61
3	C1-N2-C3-N4 8°; C7-C9-C10-C11 -136°; C9-C10-C13-C14 -172°; C10-C13-C14-C15 -139°; C15-C16-N17-C18 -173°; hydrogen bond N17-H···O22 2.08 Å	3.41
4	C1-N2-C3-N4 9°; C7-C9-C10-C11 -135°; C9-C10-C13-C14 -61°; C10-C13-C14-C15 85°; C15-C16-N17-C18 -175°	3.71
5	C1-N2-C3-N4 7°; C7-C9-C10-C11 -133°; C9-C10-C13-C14 177°; C10-C13-C14-C15 64°; C15-C16-N17-C18 -156°; hydrogen bond N17-H···O22 2.04 Å	3.90